## Vibrations, computed (gas phase, harmonic)

### N#Cc1ccc(-c2ccc(N)cc2)s1, C11H8N2S

Frequencies (harmonic, cm-1): 39, 56, 79, 122, 165, 213, 266, 300, 320, 358, 412, 416, 459, 496, 510, 527, 556, 588, 596, 634, 649, 706, 733, 761, 820, 827, 836, 846, 908, 954, 971, 976, 1033, 1067, 1090, 1149, 1179, 1203, 1233, 1279, 1316, 1318, 1360, 1368, 1469, 1491, 1551, 1582, 1626, 1656, 1674, 2269, 3171, 3175, 3187, 3195, 3220, 3235, 3574, 3679
Zero-point energy: 4.429 eV
Entropy at 298.15 K (vibrations below 60 cm^-1 counted as 60): 455.6 J/(mol K)
Rotational constants (GHz): 2.529, 0.273, 0.249

### N#Cc1ccc(-c2ccncc2)s1, C10H6N2S

Frequencies (harmonic, cm-1): 40, 65, 89, 147, 173, 268, 287, 369, 381, 443, 501, 510, 537, 564, 600, 674, 676, 717, 750, 763, 820, 839, 876, 913, 980, 991, 1004, 1008, 1069, 1093, 1110, 1177, 1229, 1244, 1258, 1283, 1350, 1374, 1444, 1489, 1532, 1572, 1602, 1644, 2274, 3177, 3179, 3196, 3205, 3223, 3238
Zero-point energy: 3.654 eV
Entropy at 298.15 K (vibrations below 60 cm^-1 counted as 60): 428.1 J/(mol K)
Rotational constants (GHz): 2.660, 0.357, 0.318

### N#Cc1ccc(B(O)O)s1, C5H4BNO2S

Frequencies (harmonic, cm-1): 38, 82, 101, 174, 195, 302, 389, 416, 483, 486, 514, 516, 576, 595, 605, 675, 711, 769, 822, 912, 979, 1025, 1047, 1091, 1176, 1243, 1322, 1382, 1440, 1492, 1562, 2276, 3198, 3236, 3861, 3896
Zero-point energy: 2.454 eV
Entropy at 298.15 K (vibrations below 60 cm^-1 counted as 60): 403.0 J/(mol K)
Rotational constants (GHz): 3.388, 0.643, 0.541

### N#Cc1ccc([N+](=O)[O-])s1, C5H2N2O2S

Frequencies (harmonic, cm-1): 75, 98, 120, 214, 219, 352, 412, 469, 516, 519, 570, 578, 706, 742, 768, 829, 840, 929, 1047, 1149, 1172, 1250, 1367, 1388, 1474, 1570, 1596, 2280, 3238, 3257
Zero-point energy: 1.844 eV
Entropy at 298.15 K (vibrations below 60 cm^-1 counted as 60): 384.7 J/(mol K)
Rotational constants (GHz): 3.628, 0.709, 0.593

### N#Cc1ccc([SiH3])s1, C5H5NSSi

Frequencies (harmonic, cm-1): 49, 86, 118, 196, 198, 364, 419, 500, 530, 544, 580, 643, 688, 713, 767, 831, 918, 940, 952, 973, 1024, 1085, 1169, 1240, 1328, 1463, 1548, 2265, 2268, 2275, 2275, 3213, 3235
Zero-point energy: 2.194 eV
Entropy at 298.15 K (vibrations below 60 cm^-1 counted as 60): 385.0 J/(mol K)
Rotational constants (GHz): 4.777, 0.804, 0.693